## Tautomeric equilibria, calculated (isolated molecules, 298.15 K, from a machine-learned potential, ±0.4 kcal/mol)

tautomer A,tautomer B,ΔH (A to B) (kcal/mol),ΔG (A to B) (kcal/mol)
NCC(=O)CCC(N)=O,NCC(=O)CC=C(N)O,21.0,22.5
NCC(=O)CCC(N)=O,N=C(O)CC=C(O)CN,22.7,23.6
NCC(=O)CCC(N)=O,N=CC(O)CC=C(N)O,30.4,32.2
NCC(=O)CCC(N)=O,NCC(O)=CC=C(N)O,29.2,30.6
C=CC(OC(C)=O)C(F)F,C=CC(OC(=C)O)C(F)F,26.1,26.9
CC(C)C1CCN(S(C)(=O)=O)C(=O)C1,CC(C)C1C=C(O)N(S(C)(=O)=O)CC1,14.8,15.4